## Vibrations, calculated (gas phase, harmonic)

### O=C(/C=C(/O)OC(F)(F)F)Cc1cccs1, C9H7F3O3S

Vibrational wavenumbers, cm⁻¹: 18, 29, 49, 67, 88, 96, 138, 167, 196, 235, 291, 350, 367, 387, 428, 446, 484, 524, 556, 570, 578, 605, 614, 662, 667, 711, 734, 763, 774, 831, 841, 858, 872, 896, 917, 967, 1039, 1062, 1097, 1143, 1194, 1197, 1232, 1254, 1261, 1267, 1299, 1312, 1332, 1399, 1452, 1476, 1483, 1579, 1715, 1724, 3072, 3133, 3188, 3215, 3228, 3254, 3834
Zero-point energy: 96.1 kcal/mol
Entropy at 298.15 K (vibrations below 60 cm^-1 counted as 60): 514.2 J/(mol K)
Rotational constants (GHz): 0.676, 0.386, 0.291

### C=C[C@@H](OC/C=C/c1ccco1)N(C)C, C12H17NO2

Vibrational wavenumbers, cm⁻¹: 16, 37, 53, 86, 93, 100, 132, 136, 212, 223, 232, 242, 260, 301, 320, 335, 388, 438, 445, 536, 574, 605, 613, 665, 706, 744, 791, 802, 829, 877, 893, 899, 941, 956, 966, 978, 991, 1004, 1026, 1031, 1042, 1073, 1097, 1103, 1121, 1137, 1151, 1187, 1196, 1222, 1231, 1268, 1294, 1302, 1309, 1319, 1328, 1373, 1394, 1425, 1435, 1440, 1446, 1472, 1489, 1503, 1510, 1513, 1528, 1534, 1610, 1693, 1720, 2968, 2983, 2989, 2992, 3000, 3080, 3088, 3120, 3139, 3148, 3170, 3173, 3199, 3243, 3257, 3268, 3292
Zero-point energy: 170.2 kcal/mol
Entropy at 298.15 K (vibrations below 60 cm^-1 counted as 60): 528.0 J/(mol K)
Rotational constants (GHz): 1.254, 0.238, 0.229

### OB(O)[C@@H](Br)CCCc1ccccc1, C10H14BBrO2

Vibrational wavenumbers, cm⁻¹: 17, 26, 34, 49, 60, 119, 134, 173, 234, 258, 291, 312, 344, 410, 431, 453, 516, 563, 585, 604, 629, 640, 711, 714, 741, 767, 787, 828, 858, 870, 924, 979, 986, 1004, 1019, 1028, 1050, 1053, 1058, 1060, 1096, 1108, 1146, 1173, 1194, 1198, 1222, 1236, 1295, 1296, 1334, 1339, 1360, 1366, 1397, 1416, 1442, 1480, 1488, 1490, 1508, 1534, 1633, 1655, 3020, 3027, 3034, 3063, 3074, 3091, 3092, 3167, 3169, 3185, 3194, 3207, 3806, 3851
Zero-point energy: 144.0 kcal/mol
Entropy at 298.15 K (vibrations below 60 cm^-1 counted as 60): 514.6 J/(mol K)
Rotational constants (GHz): 0.840, 0.216, 0.195

### C[Si](C)(C)[C@H]1CC[C@H](c2cccs2)CC1, C13H22SSi

Vibrational wavenumbers, cm⁻¹: 18, 30, 38, 69, 110, 124, 148, 152, 160, 179, 185, 190, 213, 229, 266, 281, 288, 327, 395, 430, 449, 466, 532, 603, 621, 644, 674, 690, 698, 700, 705, 718, 762, 764, 786, 797, 836, 837, 859, 859, 872, 884, 906, 911, 915, 969, 1007, 1043, 1059, 1072, 1090, 1100, 1113, 1151, 1196, 1209, 1237, 1243, 1283, 1286, 1287, 1294, 1305, 1307, 1331, 1332, 1369, 1374, 1381, 1385, 1412, 1459, 1460, 1462, 1471, 1472, 1478, 1482, 1486, 1487, 1492, 1500, 1578, 2969, 3004, 3005, 3008, 3016, 3022, 3026, 3026, 3026, 3064, 3066, 3072, 3076, 3106, 3107, 3109, 3110, 3111, 3112, 3205, 3222, 3254
Zero-point energy: 199.7 kcal/mol
Entropy at 298.15 K (vibrations below 60 cm^-1 counted as 60): 562.9 J/(mol K)
Rotational constants (GHz): 1.384, 0.188, 0.187

### CC(=O)ONC(=O)NS, C3H6N2O3S

Vibrational wavenumbers, cm⁻¹: 42, 74, 83, 88, 118, 193, 289, 315, 354, 427, 479, 532, 585, 601, 633, 725, 780, 886, 907, 1009, 1020, 1055, 1069, 1122, 1238, 1309, 1389, 1408, 1482, 1487, 1506, 1804, 1839, 2633, 3069, 3150, 3184, 3523, 3626
Zero-point energy: 65.8 kcal/mol
Entropy at 298.15 K (vibrations below 60 cm^-1 counted as 60): 421.2 J/(mol K)
Rotational constants (GHz): 3.108, 0.767, 0.705

### C=C[C@@H](S/C=C/CC)c1ccc(F)cc1, C13H15FS

Vibrational wavenumbers, cm⁻¹: 23, 31, 38, 64, 83, 98, 149, 169, 193, 200, 213, 280, 298, 320, 365, 378, 418, 422, 454, 531, 534, 568, 615, 643, 727, 734, 782, 816, 832, 837, 847, 854, 870, 899, 950, 953, 975, 982, 984, 1022, 1034, 1044, 1091, 1107, 1111, 1112, 1176, 1196, 1224, 1261, 1265, 1296, 1298, 1321, 1325, 1329, 1366, 1381, 1420, 1447, 1451, 1483, 1508, 1515, 1550, 1643, 1657, 1668, 1685, 3023, 3038, 3041, 3050, 3114, 3122, 3148, 3150, 3160, 3165, 3179, 3193, 3215, 3216, 3246
Zero-point energy: 153.2 kcal/mol
Entropy at 298.15 K (vibrations below 60 cm^-1 counted as 60): 529.5 J/(mol K)
Rotational constants (GHz): 0.593, 0.371, 0.254